Bond lengths and angles, computed (isolated molecules, atoms numbered as in the SMILES, hydrogens last)

Cc1ccc(NC(=O)c2ccnnn2)cc1P(C)C

{"bond": "C1-C2", "length_angstrom": 1.504}
{"bond": "C2:C3", "length_angstrom": 1.394}
{"bond": "C3:C4", "length_angstrom": 1.385}
{"bond": "C4:C5", "length_angstrom": 1.392}
{"bond": "C5-N6", "length_angstrom": 1.407}
{"bond": "N6-C7", "length_angstrom": 1.349}
{"bond": "C7=O8", "length_angstrom": 1.220}
{"bond": "C7-C9", "length_angstrom": 1.508}
{"bond": "C9:C10", "length_angstrom": 1.382}
{"bond": "C10:C11", "length_angstrom": 1.380}
{"bond": "C11:N12", "length_angstrom": 1.339}
{"bond": "N12:N13", "length_angstrom": 1.319}
{"bond": "N13:N14", "length_angstrom": 1.322}
{"bond": "C5:C15", "length_angstrom": 1.393}
{"bond": "C15:C16", "length_angstrom": 1.398}
{"bond": "C16-P17", "length_angstrom": 1.834}
{"bond": "P17-C18", "length_angstrom": 1.833}
{"bond": "P17-C19", "length_angstrom": 1.842}
{"bond": "C16:C2", "length_angstrom": 1.407}
{"bond": "N14:C9", "length_angstrom": 1.334}

{"angle": "C1-C2-C3", "value_degrees": 119.3}
{"angle": "C1-C2-C16", "value_degrees": 122.1}
{"angle": "C3-C2-C16", "value_degrees": 118.5}
{"angle": "C2-C3-C4", "value_degrees": 121.7}
{"angle": "C3-C4-C5", "value_degrees": 119.6}
{"angle": "C4-C5-N6", "value_degrees": 117.3}
{"angle": "C4-C5-C15", "value_degrees": 119.8}
{"angle": "N6-C5-C15", "value_degrees": 122.9}
{"angle": "C5-N6-C7", "value_degrees": 128.5}
{"angle": "N6-C7-O8", "value_degrees": 127.4}
{"angle": "N6-C7-C9", "value_degrees": 112.9}
{"angle": "O8-C7-C9", "value_degrees": 119.7}
{"angle": "C7-C9-C10", "value_degrees": 120.2}
{"angle": "C7-C9-N14", "value_degrees": 117.9}

COP(OC)OCc1ccncc1

{"bond": "C1-O2", "length_angstrom": 1.428}
{"bond": "O2-P3", "length_angstrom": 1.632}
{"bond": "P3-O4", "length_angstrom": 1.621}
{"bond": "O4-C5", "length_angstrom": 1.426}
{"bond": "P3-O6", "length_angstrom": 1.610}
{"bond": "O6-C7", "length_angstrom": 1.435}
{"bond": "C7-C8", "length_angstrom": 1.502}
{"bond": "C8:C9", "length_angstrom": 1.392}
{"bond": "C9:C10", "length_angstrom": 1.388}
{"bond": "C10:N11", "length_angstrom": 1.337}
{"bond": "N11:C12", "length_angstrom": 1.334}
{"bond": "C12:C13", "length_angstrom": 1.391}
{"bond": "C13:C8", "length_angstrom": 1.388}

{"angle": "C1-O2-P3", "value_degrees": 117.4}
{"angle": "O2-P3-O4", "value_degrees": 96.1}
{"angle": "O2-P3-O6", "value_degrees": 103.2}
{"angle": "O4-P3-O6", "value_degrees": 98.0}
{"angle": "P3-O4-C5", "value_degrees": 116.5}
{"angle": "P3-O6-C7", "value_degrees": 121.2}
{"angle": "O6-C7-C8", "value_degrees": 110.6}
{"angle": "C7-C8-C9", "value_degrees": 121.0}
{"angle": "C7-C8-C13", "value_degrees": 121.4}
{"angle": "C9-C8-C13", "value_degrees": 117.6}
{"angle": "C8-C9-C10", "value_degrees": 118.9}
{"angle": "C9-C10-N11", "value_degrees": 123.9}
{"angle": "C10-N11-C12", "value_degrees": 116.7}
{"angle": "N11-C12-C13", "value_degrees": 123.8}